Heats of reaction, computed (gas phase, 298.15 K, ±0.03 eV)

reaction	type	heat of reaction (eV)	ΔG (eV)
CCCC(=O)NCS + ClCl → CC(Cl)CC(=O)NCS + Cl	chlorination of a saturated carbon	-1.361	-1.328
CCCC(=O)NCS + O → CCCC(=O)O + NCS	hydrolysis of the C(=O)-N bond	0.227	0.154
CCCC(=O)NCS + ClCl → CCC(Cl)C(=O)NCS + Cl	chlorination of a saturated carbon	-1.306	-1.269
CCCC(=O)NCS + C → CC(=O)NCS + CCC	exchange of groups with methane	0.134	0.030
O=Cc1ccc2ccc(Cl)cc2n1 + C#N → N#CC(O)c1ccc2ccc(Cl)cc2n1	addition of hydrogen cyanide to the carbonyl group	-0.547	-0.057
O=Cc1ccc2ccc(Cl)cc2n1 + [H][H] → OCc1ccc2ccc(Cl)cc2n1	hydrogenation of the C=O bond	-0.794	-0.420
O=Cc1ccc2ccc(Cl)cc2n1 + ClCl → O=Cc1nc2cc(Cl)ccc2cc1Cl + Cl	chlorination of the aromatic ring	-1.017	-1.002
O=Cc1ccc2ccc(Cl)cc2n1 + O → OC(O)c1ccc2ccc(Cl)cc2n1	hydration of the carbonyl group	-0.274	0.217
CC(=O)C(O)C=CC(=O)[Si](C)(C)C + NO → CC(=NO)C(O)C=CC(=O)[Si](C)(C)C + O	oxime formation	-0.428	-0.356
CC(=O)C(O)C=CC(=O)[Si](C)(C)C + C#N → CC(=O)C(O)C=CC(O)(C#N)[Si](C)(C)C	addition of hydrogen cyanide to the carbonyl group	-0.602	-0.029
CC(=O)C(O)C=CC(=O)[Si](C)(C)C + CO → COC(O)(C=CC(O)C(C)=O)[Si](C)(C)C	addition of methanol to the carbonyl group	-0.359	0.241
CC(=O)C(O)C=CC(=O)[Si](C)(C)C + Br → CC(=O)C(O)C(Br)CC(=O)[Si](C)(C)C	addition of hydrogen bromide to the C=C bond	-0.786	-0.283
COC(N)C(=O)NC[N+](=O)[O-] + O → COC(N)C(=O)O + NC[N+](=O)[O-]	hydrolysis of the C(=O)-N bond	0.336	0.255
COC(N)C(=O)NC[N+](=O)[O-] + ClCl → NC(OCCl)C(=O)NC[N+](=O)[O-] + Cl	chlorination of a saturated carbon	-1.379	-1.345
COC(N)C(=O)NC[N+](=O)[O-] + ClCl → COC(N)C(=O)NC(Cl)[N+](=O)[O-] + Cl	chlorination of a saturated carbon	-1.002	-0.983
COC(N)C(=O)NC[N+](=O)[O-] + C → COC(C)N + O=CNC[N+](=O)[O-]	exchange of groups with methane	0.384	0.274